Conformers, computed (isolated molecules, atoms numbered as in the SMILES, hydrogens last, from a machine-learned potential, ±0.004 eV):

C=C[C@H](OC/C=C\[S@](C)=O)B(O)O:

conformer: shape | ΔE (eV)
- 1: C1-C2-C3-O4 -125°; C2-C3-O4-C5 65°; C3-O4-C5-C6 170°; O4-C5-C6-C7 -36°; C6-C7-S8-C9 -154°; hydrogen bond O12-H···O10 1.80 Å | 0.000
- 2: C1-C2-C3-O4 -119°; C2-C3-O4-C5 87°; C3-O4-C5-C6 178°; O4-C5-C6-C7 -53°; C6-C7-S8-C9 97°; hydrogen bond O13-H···O10 1.79 Å | 0.007
- 3: C1-C2-C3-O4 12°; C2-C3-O4-C5 79°; C3-O4-C5-C6 -174°; O4-C5-C6-C7 -136°; C6-C7-S8-C9 -113°; hydrogen bond O12-H···O4 2.14 Å | 0.104

C=C[C@H](OC/C=C\[S@@](C)=O)B(O)O:

- 1: C1-C2-C3-O4 -124°; C2-C3-O4-C5 71°; C3-O4-C5-C6 177°; O4-C5-C6-C7 -4°; C6-C7-S8-C9 87°; hydrogen bond O12-H···O4 2.22 Å | 0.000
- 2: C1-C2-C3-O4 12°; C2-C3-O4-C5 74°; C3-O4-C5-C6 67°; O4-C5-C6-C7 -122°; C6-C7-S8-C9 110°; hydrogen bond O12-H···O4 2.13 Å | 0.019
- 3: C1-C2-C3-O4 -135°; C2-C3-O4-C5 69°; C3-O4-C5-C6 176°; O4-C5-C6-C7 -6°; C6-C7-S8-C9 88°; hydrogen bond O12-H···O4 2.25 Å | 0.055

C=C[C@H](OC/C=C/[S@](C)=O)C(=O)O:

- 1: C1-C2-C3-O4 -132°; C2-C3-O4-C5 173°; C3-O4-C5-C6 -176°; O4-C5-C6-C7 1°; C6-C7-S8-C9 118° | 0.000
- 2: C1-C2-C3-O4 2°; C2-C3-O4-C5 168°; C3-O4-C5-C6 -172°; O4-C5-C6-C7 -123°; C6-C7-S8-C9 118° | 0.035
- 3: C1-C2-C3-O4 -3°; C2-C3-O4-C5 149°; C3-O4-C5-C6 67°; O4-C5-C6-C7 -110°; C6-C7-S8-C9 -119°; hydrogen bond O13-H···O4 2.05 Å | 0.039
- 4: C1-C2-C3-O4 -4°; C2-C3-O4-C5 151°; C3-O4-C5-C6 -79°; O4-C5-C6-C7 -5°; C6-C7-S8-C9 -122°; hydrogen bond O13-H···O4 2.00 Å | 0.078
- 5: C1-C2-C3-O4 -118°; C2-C3-O4-C5 76°; C3-O4-C5-C6 -175°; O4-C5-C6-C7 4°; C6-C7-S8-C9 -122°; hydrogen bond O13-H···O4 1.90 Å | 0.107

C=C[C@H](OC/C=C/[S@@](C)=O)C(N)=O:

- 1: C1-C2-C3-O4 -4°; C2-C3-O4-C5 151°; C3-O4-C5-C6 67°; O4-C5-C6-C7 -112°; C6-C7-S8-C9 -123° | 0.000
- 2: C1-C2-C3-O4 -4°; C2-C3-O4-C5 151°; C3-O4-C5-C6 -79°; O4-C5-C6-C7 -6°; C6-C7-S8-C9 -117° | 0.033
- 3: C1-C2-C3-O4 131°; C2-C3-O4-C5 152°; C3-O4-C5-C6 69°; O4-C5-C6-C7 -113°; C6-C7-S8-C9 -124° | 0.037
- 4: C1-C2-C3-O4 -134°; C2-C3-O4-C5 157°; C3-O4-C5-C6 70°; O4-C5-C6-C7 -114°; C6-C7-S8-C9 -125° | 0.040
- 5: C1-C2-C3-O4 -135°; C2-C3-O4-C5 163°; C3-O4-C5-C6 175°; O4-C5-C6-C7 1°; C6-C7-S8-C9 -118° | 0.097

C=C[C@H](OC/C=C\[S@](C)=O)C(N)=O:

- 1: C1-C2-C3-O4 -132°; C2-C3-O4-C5 169°; C3-O4-C5-C6 -165°; O4-C5-C6-C7 -60°; C6-C7-S8-C9 95°; hydrogen bond N12-H···O10 1.89 Å | 0.000
- 2: C1-C2-C3-O4 -128°; C2-C3-O4-C5 156°; C3-O4-C5-C6 66°; O4-C5-C6-C7 -114°; C6-C7-S8-C9 -150°; hydrogen bond N12-H···O10 2.02 Å | 0.076
- 3: C1-C2-C3-O4 -4°; C2-C3-O4-C5 156°; C3-O4-C5-C6 176°; O4-C5-C6-C7 158°; C6-C7-S8-C9 119° | 0.118
- 4: C1-C2-C3-O4 6°; C2-C3-O4-C5 84°; C3-O4-C5-C6 75°; O4-C5-C6-C7 -129°; C6-C7-S8-C9 -115° | 0.119
- 5: C1-C2-C3-O4 -10°; C2-C3-O4-C5 148°; C3-O4-C5-C6 -78°; O4-C5-C6-C7 118°; C6-C7-S8-C9 113°; hydrogen bond N12-H···O10 1.95 Å | 0.158

C=C[C@H](OC/C=C\[S@@](C)=O)C(N)=O:

- 1: C1-C2-C3-O4 -1°; C2-C3-O4-C5 163°; C3-O4-C5-C6 173°; O4-C5-C6-C7 -17°; C6-C7-S8-C9 -175°; hydrogen bond N12-H···O10 1.88 Å | 0.000
- 2: C1-C2-C3-O4 -132°; C2-C3-O4-C5 171°; C3-O4-C5-C6 168°; O4-C5-C6-C7 -13°; C6-C7-S8-C9 -178°; hydrogen bond N12-H···O10 1.88 Å | 0.048
- 3: C1-C2-C3-O4 0°; C2-C3-O4-C5 87°; C3-O4-C5-C6 -176°; O4-C5-C6-C7 -9°; C6-C7-S8-C9 92° | 0.137